# Bond dissociation enthalpies (computed, gas phase, 298.15 K, from a machine-learned potential, ±0.6 kcal/mol)

## COC(=O)CC=CC(=O)CC(C)(C)C

bond	radicals formed	bond dissociation enthalpy (kcal/mol)
C-C	CO[C]=O + [CH2]C=CC(=O)CC(C)(C)C	75.5
C-C	[CH2]C(=O)C=CCC(=O)OC + tert-butyl radical, C[C](C)C	80.5
C-H	COC(=O)[CH]C=CC(=O)CC(C)(C)C + hydrogen atom, [H]	80.7
C-C	COC(=O)CC=C[C]=O + [CH2]C(C)(C)C	83.5
C-C	COC(=O)CC=CC(=O)C[C](C)C + methyl radical, [CH3]	86.1
C-O	methyl radical, [CH3] + CC(C)(C)CC(=O)C=CCC([O])=O	88.5
C-H	COC(=O)CC=CC(=O)[CH]C(C)(C)C + hydrogen atom, [H]	92.5
C-C	[CH]=CCC(=O)OC + CC(C)(C)C[C]=O	95.5
C-C	[CH2]C(=O)OC + [CH]=CC(=O)CC(C)(C)C	97.0
C-H	[CH2]OC(=O)CC=CC(=O)CC(C)(C)C + hydrogen atom, [H]	99.8
C-O	methoxy radical, C[O] + CC(C)(C)CC(=O)C=CC[C]=O	100.7
C-H	[CH2]C(C)(C)CC(=O)C=CCC(=O)OC + hydrogen atom, [H]	102.7
C-H	COC(=O)C[C]=CC(=O)CC(C)(C)C + hydrogen atom, [H]	108.0
C-H	COC(=O)CC=[C]C(=O)CC(C)(C)C + hydrogen atom, [H]	110.4

## COC(=O)CC=CC(=O)CC(C)=O

bond	radicals formed	bond dissociation enthalpy (kcal/mol)
C-C	CO[C]=O + [CH2]C=CC(=O)CC(C)=O	75.3
C-C	[CH2]C(=O)C=CCC(=O)OC + acetyl radical, C[C]=O	77.1
C-C	COC(=O)CC=C[C]=O + [CH2]C(C)=O	77.3
C-H	COC(=O)[CH]C=CC(=O)CC(C)=O + hydrogen atom, [H]	80.4
C-C	COC(=O)CC=CC(=O)C[C]=O + methyl radical, [CH3]	85.7
C-O	methyl radical, [CH3] + CC(=O)CC(=O)C=CCC([O])=O	88.1
C-H	COC(=O)CC=CC(=O)[CH]C(C)=O + hydrogen atom, [H]	91.8
C-H	[CH2]C(=O)CC(=O)C=CCC(=O)OC + hydrogen atom, [H]	96.1
C-C	[CH2]C(=O)OC + [CH]=CC(=O)CC(C)=O	96.9
C-C	[CH]=CCC(=O)OC + CC(=O)C[C]=O	97.4
C-H	[CH2]OC(=O)CC=CC(=O)CC(C)=O + hydrogen atom, [H]	99.1
C-O	methoxy radical, C[O] + CC(=O)CC(=O)C=CC[C]=O	101.1
C-H	COC(=O)C[C]=CC(=O)CC(C)=O + hydrogen atom, [H]	108.4
C-H	COC(=O)CC=[C]C(=O)CC(C)=O + hydrogen atom, [H]	109.1

## COC(=O)CC=CC(=O)CC(F)(F)F

bond	radicals formed	bond dissociation enthalpy (kcal/mol)
C-C	CO[C]=O + [CH2]C=CC(=O)CC(F)(F)F	75.2
C-H	COC(=O)[CH]C=CC(=O)CC(F)(F)F + hydrogen atom, [H]	81.3
C-C	COC(=O)CC=C[C]=O + [CH2]C(F)(F)F	83.3
C-O	methyl radical, [CH3] + [O]C(=O)CC=CC(=O)CC(F)(F)F	89.3
C-C	[CH2]C(=O)C=CCC(=O)OC + F[C](F)F	92.0
C-C	[CH]=CCC(=O)OC + O=[C]CC(F)(F)F	97.4
C-C	[CH2]C(=O)OC + [CH]=CC(=O)CC(F)(F)F	97.5
C-H	COC(=O)CC=CC(=O)[CH]C(F)(F)F + hydrogen atom, [H]	98.8
C-H	[CH2]OC(=O)CC=CC(=O)CC(F)(F)F + hydrogen atom, [H]	100.1
C-O	methoxy radical, C[O] + O=[C]CC=CC(=O)CC(F)(F)F	101.0
C-H	COC(=O)C[C]=CC(=O)CC(F)(F)F + hydrogen atom, [H]	109.2
C-H	COC(=O)CC=[C]C(=O)CC(F)(F)F + hydrogen atom, [H]	109.4
C-F	COC(=O)CC=CC(=O)C[C](F)F + fluorine atom, [F]	126.3

## COC(=O)CC=CC(=O)CC(N)=O

bond	radicals formed	bond dissociation enthalpy (kcal/mol)
C-C	CO[C]=O + [CH2]C=CC(=O)CC(N)=O	75.9
C-H	COC(=O)[CH]C=CC(=O)CC(N)=O + hydrogen atom, [H]	81.0
C-C	COC(=O)CC=C[C]=O + [CH2]C(N)=O	81.2
C-C	[CH2]C(=O)C=CCC(=O)OC + N[C]=O	82.3
C-O	methyl radical, [CH3] + NC(=O)CC(=O)C=CCC([O])=O	88.7
C-H	COC(=O)CC=CC(=O)[CH]C(N)=O + hydrogen atom, [H]	91.0
C-C	[CH2]C(=O)OC + [CH]=CC(=O)CC(N)=O	97.1
C-C	[CH]=CCC(=O)OC + NC(=O)C[C]=O	98.0
C-H	[CH2]OC(=O)CC=CC(=O)CC(N)=O + hydrogen atom, [H]	99.9
C-O	methoxy radical, C[O] + NC(=O)CC(=O)C=CC[C]=O	101.0
C-N	COC(=O)CC=CC(=O)C[C]=O + amino radical, [NH2]	101.3
C-H	COC(=O)C[C]=CC(=O)CC(N)=O + hydrogen atom, [H]	109.2
C-H	COC(=O)CC=[C]C(=O)CC(N)=O + hydrogen atom, [H]	109.6
N-H	COC(=O)CC=CC(=O)CC([NH])=O + hydrogen atom, [H]	114.8